# Calculated isomers (gas phase, 298.15 K, from a machine-learned potential, ±0.7 kcal/mol)

## C9H8O5

isomer	relative enthalpy (kcal/mol)
COC(=O)c1ccc(C(=O)OO)cc1	65.8
COC(=O)C(=O)CC(=O)c1ccco1	46.5
O=C(O)CC(=O)CC(=O)c1ccco1	29.8
CC(=O)OC(=O)CC(=O)c1ccco1	29.7
O=C(O)COc1cccc(C(=O)O)c1	7.0
O=C(O)COC(=O)c1cccc(O)c1	5.8
COc1cc(C(=O)O)cc(C(=O)O)c1	3.0
O=C(O)c1cccc(C(=O)OCO)c1	0.0

## C16H27NO3

isomer	relative enthalpy (kcal/mol)
C#C[C@@H]1CC[C@@H]2[C@H](CCO1)C[C@@](O)(N(C)C)C[C@@H]2OC	69.3
CCO[C@@H]1[C@@H](C(C)(C)CC#N)[C@@H]2COCCC[C@]12OC	39.4
CCOC(=O)c1cocc1[C@@](C)(CC(C)C)CN(C)C	17.5
CCO[C@@]1(C(C)=O)CC[C@H](CC(=O)[C@H]2CCCCN2)C1	6.4
O=C(O[C@@H]1CCCCCOC1)[C@@H]1CCC[C@@H]2CCN[C@H]21	2.6
COC(=O)CN[C@@H]1CCC[C@@]23CCCCC[C@@H]2CO[C@@H]13	0.0